Computed bonds broken and formed (gas phase, 298.15 K, bond dissociation enthalpies in kJ/mol, machine-learned potential, ±2 kJ/mol)

CS(=O)(=O)CNCC(F)(F)F + hydrogen peroxide, OO -> OCC(F)(F)F + CS(=O)(=O)CNO
Broken: C-N in CS(=O)(=O)CNCC(F)(F)F 355.8, O-O in hydrogen peroxide, OO 209.5
Formed: C-O in OCC(F)(F)F 397.9, N-O in CS(=O)(=O)CNO 269.2
ΔH = 565.3 - 667.1 = -101.8 kJ/mol